Computed conformers (isolated molecules, atoms numbered as in the SMILES, hydrogens last, from a machine-learned potential, ±0.4 kJ/mol)

**CCOc1cnccc1[Si](C)(C)C**

{"conformer": "1", "shape": "C1-C2-O3-C4 179°; C2-O3-C4-C5 0°; C8-C9-Si10-C11 119°", "energy_above_the_lowest_kj_per_mol": 0.0}
{"conformer": "2", "shape": "C1-C2-O3-C4 76°; C2-O3-C4-C5 8°; C8-C9-Si10-C11 -1°", "energy_above_the_lowest_kj_per_mol": 5.2}

**C=CCOC(=O)c1cccc(N)c1**

{"conformer": "1", "shape": "C1-C2-C3-O4 124°; C2-C3-O4-C5 176°; C3-O4-C5-O6 0°; O4-C5-C7-C8 -2°; C10-C11-N12-H22 -28°", "energy_above_the_lowest_kj_per_mol": 0.0}
{"conformer": "2", "shape": "C1-C2-C3-O4 0°; C2-C3-O4-C5 180°; C3-O4-C5-O6 0°; O4-C5-C7-C8 3°; C10-C11-N12-H22 158°", "energy_above_the_lowest_kj_per_mol": 0.3}
{"conformer": "3", "shape": "C1-C2-C3-O4 0°; C2-C3-O4-C5 91°; C3-O4-C5-O6 4°; O4-C5-C7-C8 4°; C10-C11-N12-H22 158°", "energy_above_the_lowest_kj_per_mol": 0.8}
{"conformer": "4", "shape": "C1-C2-C3-O4 -124°; C2-C3-O4-C5 -177°; C3-O4-C5-O6 0°; O4-C5-C7-C8 180°; C10-C11-N12-H22 -27°", "energy_above_the_lowest_kj_per_mol": 0.8}
{"conformer": "5", "shape": "C1-C2-C3-O4 0°; C2-C3-O4-C5 -180°; C3-O4-C5-O6 0°; O4-C5-C7-C8 180°; C10-C11-N12-H22 157°", "energy_above_the_lowest_kj_per_mol": 1.3}

**c1ccc(CO[C@@H]2CC[C@H]3c4nnccc4OC[C@@H]3C2)nc1**

{"conformer": "1", "shape": "C3-C4-C5-O6 29°; C4-C5-O6-C7 72°; C5-O6-C7-C8 -160°; O6 on C7 equatorial; C11 on C10 equatorial; C18 on C19 equatorial", "energy_above_the_lowest_kj_per_mol": 0.0}
{"conformer": "2", "shape": "C3-C4-C5-O6 1°; C4-C5-O6-C7 -170°; C5-O6-C7-C8 -70°; O6 on C7 equatorial; C11 on C10 equatorial; C18 on C19 equatorial", "energy_above_the_lowest_kj_per_mol": 0.2}
{"conformer": "3", "shape": "C3-C4-C5-O6 -27°; C4-C5-O6-C7 -74°; C5-O6-C7-C8 -79°; O6 on C7 equatorial; C11 on C10 equatorial; C18 on C19 equatorial", "energy_above_the_lowest_kj_per_mol": 0.5}
{"conformer": "4", "shape": "C3-C4-C5-O6 -39°; C4-C5-O6-C7 -91°; C5-O6-C7-C8 -171°; O6 on C7 equatorial; C11 on C10 equatorial; C18 on C19 equatorial", "energy_above_the_lowest_kj_per_mol": 1.6}
{"conformer": "5", "shape": "C3-C4-C5-O6 31°; C4-C5-O6-C7 94°; C5-O6-C7-C8 -66°; O6 on C7 equatorial; C11 on C10 equatorial; C18 on C19 equatorial", "energy_above_the_lowest_kj_per_mol": 2.3}